Conformers, calculated (gas phase, atoms numbered as in the SMILES, hydrogens last, from a machine-learned potential, ±0.004 eV):

N#CC/C=C/C=C\C=C/[C@H]1CO1

conformer: shape, energy above the lowest (eV)
1: C2-C3-C4-C5 123°; C4-C5-C6-C7 180°; C6-C7-C8-C9 -178°; C8-C9-C10-C11 150°, 0.000
2: C2-C3-C4-C5 106°; C4-C5-C6-C7 168°; C6-C7-C8-C9 -50°; C8-C9-C10-C11 142°, 0.048
3: C2-C3-C4-C5 -122°; C4-C5-C6-C7 180°; C6-C7-C8-C9 -179°; C8-C9-C10-C11 -82°, 0.051
4: C2-C3-C4-C5 -122°; C4-C5-C6-C7 176°; C6-C7-C8-C9 -51°; C8-C9-C10-C11 143°, 0.069

N#CC/C=C/C=C\C=C\[C@H]1CO1

1: C2-C3-C4-C5 1°; C4-C5-C6-C7 -180°; C6-C7-C8-C9 -179°; C8-C9-C10-C11 -66°, 0.000
2: C2-C3-C4-C5 -121°; C4-C5-C6-C7 -178°; C6-C7-C8-C9 179°; C8-C9-C10-C11 152°, 0.009
3: C2-C3-C4-C5 127°; C4-C5-C6-C7 -179°; C6-C7-C8-C9 179°; C8-C9-C10-C11 152°, 0.012
4: C2-C3-C4-C5 126°; C4-C5-C6-C7 -179°; C6-C7-C8-C9 180°; C8-C9-C10-C11 -68°, 0.017
5: C2-C3-C4-C5 -6°; C4-C5-C6-C7 -175°; C6-C7-C8-C9 40°; C8-C9-C10-C11 -72°, 0.120